Electron affinities of radicals, calculated (isolated molecules, 298.15 K, ±0.5 kcal/mol):

radical: anion, electron affinity (kcal/mol)
[C]#Cc1ccc(C)s1: [C-]#Cc1ccc(C)s1, 69.5
[CH2]S(=O)C(=C)C1CC1: C=C(C1CC1)S([CH2-])=O, 43.1
[C]#CCC(=C)C1CO1: [C-]#CCC(=C)C1CO1, 72.6